# Bond dissociation enthalpy by substituent (calculated, gas phase, 298.15 K, machine-learned potential, ±2 kJ/mol)

| substituent | molecule | product | bond dissociation enthalpy (kJ/mol) |
| --- | --- | --- | --- |
| methoxy | COc1cc2cccc(N)c2[nH]1 | COC1=Cc2cccc(N)c2[N]1 + [H] | 336.1 |
| bromo | Nc1cccc2cc(Br)[nH]c12 | Nc1cccc2c1[N]C(Br)=C2 + [H] | 351.2 |
| cyano | N#Cc1cc2cccc(N)c2[nH]1 | N#CC1=Cc2cccc(N)c2[N]1 + [H] | 355.9 |
| nitro | Nc1cccc2cc([N+](=O)[O-])[nH]c12 | Nc1cccc2c1[N]C([N+](=O)[O-])=C2 + [H] | 360.4 |
| vinyl | C=Cc1cc2cccc(N)c2[nH]1 | C=CC1=Cc2cccc(N)c2[N]1 + [H] | 361.1 |

| substituent | molecule | product | bond dissociation enthalpy (kJ/mol) |
| --- | --- | --- | --- |
| bromo | O=C(NC[N+](=O)[O-])c1cccc(Br)c1 | O=[C]NC[N+](=O)[O-] + Brc1c[c]ccc1 | 432.0 |
| fluoro | O=C(NC[N+](=O)[O-])c1cccc(F)c1 | O=[C]NC[N+](=O)[O-] + Fc1c[c]ccc1 | 432.4 |
| hydroxy | O=C(NC[N+](=O)[O-])c1cccc(O)c1 | O=[C]NC[N+](=O)[O-] + Oc1c[c]ccc1 | 436.7 |
| cyclopropyl | O=C(NC[N+](=O)[O-])c1cccc(C2CC2)c1 | O=[C]NC[N+](=O)[O-] + [c]1cccc(C2CC2)c1 | 436.8 |
| acetamido | CC(=O)Nc1cccc(C(=O)NC[N+](=O)[O-])c1 | CC(=O)Nc1c[c]ccc1 + O=[C]NC[N+](=O)[O-] | 439.2 |

| substituent | molecule | product | bond dissociation enthalpy (kJ/mol) |
| --- | --- | --- | --- |
| acetamido | CC(=O)NCC=C=COC(F)(F)F | CC(=O)N[CH]C=C=COC(F)(F)F + [H] | 329.4 |
| phenoxy | FC(F)(F)OC=C=CCOc1ccccc1 | FC(F)(F)OC=C=C[CH]Oc1ccccc1 + [H] | 346.0 |
| cyanomethyl | N#CCCC=C=COC(F)(F)F | N#CC[CH]C=C=COC(F)(F)F + [H] | 367.0 |
| tert-butyl | CC(C)(C)CC=C=COC(F)(F)F | CC(C)(C)[CH]C=C=COC(F)(F)F + [H] | 367.1 |
| H | CC=C=COC(F)(F)F | [CH2]C=C=COC(F)(F)F + [H] | 370.7 |